Reaction energies (calculated, gas phase, 298.15 K, ±3 kJ/mol)

reaction	type	ΔH (kJ/mol)	Gibbs energy of reaction (kJ/mol)
COC(=O)c1nc(N)cs1 + O ⇌ Nc1csc(C(=O)O)n1 + CO	reverse of the esterification with methanol	15	11
Nc1nc(C(=O)O)sc1[N+](=O)[O-] + O ⇌ Nc1csc(C(=O)O)n1 + O[N+](=O)[O-]	reverse of the nitration of the aromatic ring with nitric acid	120	114
CNC(=O)c1nc(N)cs1 + O ⇌ Nc1csc(C(=O)O)n1 + CN	reverse of the condensation of the acid with methylamine	44	43
Nc1cscn1 + O=C=O ⇌ Nc1csc(C(=O)O)n1	reverse of the loss of carbon dioxide	22	67
Cc1nc(N)cs1 + O=CO ⇌ Nc1csc(C(=O)O)n1 + C	reverse of the exchange of groups with methane	-27	-15
Nc1nc(C(=O)O)sc1Cl + Cl ⇌ Nc1csc(C(=O)O)n1 + ClCl	reverse of the chlorination of the aromatic ring	105	104